Calculated tautomers (gas phase, 298.15 K, from a machine-learned potential, ±1.9 kJ/mol)

tautomer A: tautomer B; ΔH (A to B) (kJ/mol); ΔG (A to B) (kJ/mol)
O=C(O)C=C(O)N=Cc1ccc(F)cc1: O=C(O)CC(=O)N=Cc1ccc(F)cc1; 1.0; -4.2
O=C(C=C(O)O)N=Cc1ccc(F)cc1: O=C(O)CC(=O)N=Cc1ccc(F)cc1; -23.9; -29.0
O=C(O)CC=NC(O)=Cc1ccccc1: O=C(O)CC=NC(=O)Cc1ccccc1; -45.5; -45.5
O=C(O)C=CNC(=O)Cc1ccccc1: O=C(O)CC=NC(=O)Cc1ccccc1; 44.7; 45.2
OC(O)=CC=NC(O)=Cc1ccccc1: O=C(O)CC=NC(=O)Cc1ccccc1; -66.1; -70.5
O=C(O)C=CNC(O)=Cc1ccccc1: O=C(O)CC=NC(=O)Cc1ccccc1; -13.8; -16.6
O=C(C=CO)N=CB(O)O: O=CCC(=O)N=CB(O)O; 19.2; 12.9
O=CC=C(O)N=CB(O)O: O=CCC(=O)N=CB(O)O; 10.3; 2.8
C#CCC=C(O)N=[N+]=[N-]: C#CCCC(=O)N=[N+]=[N-]; -80.3; -82.5
C=C(C)C=C(O)N=[N+]=[N-]: C=C(C)CC(=O)N=[N+]=[N-]; -66.5; -67.8
C=C(O)CC(=O)N=[N+]=[N-]: CC(=O)CC(=O)N=[N+]=[N-]; -40.4; -45.7
CC(=O)C=C(O)N=[N+]=[N-]: CC(=O)CC(=O)N=[N+]=[N-]; -7.0; -11.7
C=C(O)C=C(O)N=[N+]=[N-]: CC(=O)CC(=O)N=[N+]=[N-]; -92.3; -97.4
CC(O)=CC(=O)N=[N+]=[N-]: CC(=O)CC(=O)N=[N+]=[N-]; 18.2; 11.9